Calculated enthalpies of isomers of C10H16N2O (isolated molecules, 298.15 K, from a machine-learned potential, ±1 kJ/mol):

isomer: relative enthalpy (kJ/mol)
C#CN1CC[C@@H]2[C@H](NO)CCC[C@H]21: 14.4
C#CN1CC[C@H]2[C@H](NO)CCC[C@@H]21: 0.8
C#CN1CC[C@H]2[C@@H](NO)CCC[C@H]21: 0.0
C#CN1CC[C@H]2[C@H](NO)CCC[C@H]21: 4.2